Calculated vibrations (gas phase, harmonic)

**C=CCC(=O)NCc1ccc(OC)cc1, C12H15NO2**

Harmonic vibrations (cm^-1): 15, 21, 47, 72, 79, 87, 129, 183, 219, 244, 269, 284, 350, 368, 389, 423, 435, 487, 510, 525, 564, 593, 644, 646, 718, 744, 772, 832, 837, 856, 863, 918, 948, 960, 972, 984, 1027, 1030, 1032, 1082, 1093, 1129, 1134, 1183, 1198, 1212, 1233, 1243, 1264, 1292, 1300, 1304, 1329, 1335, 1356, 1390, 1454, 1457, 1476, 1480, 1482, 1507, 1518, 1556, 1559, 1630, 1664, 1690, 1739, 3022, 3054, 3067, 3090, 3115, 3127, 3142, 3154, 3158, 3169, 3185, 3206, 3219, 3237, 3624
Zero-point energy: 157.2 kcal/mol
Entropy at 298.15 K (vibrations below 60 cm^-1 counted as 60): 516.8 J/(mol K)
Rotational constants (GHz): 1.091, 0.263, 0.259

**C=CCC(=O)NCc1ccccc1, C11H13NO**

Harmonic vibrations (cm^-1): 17, 25, 54, 74, 86, 157, 211, 253, 300, 350, 390, 410, 446, 496, 516, 577, 604, 628, 646, 713, 734, 769, 828, 861, 865, 918, 934, 948, 972, 993, 1009, 1017, 1027, 1031, 1050, 1096, 1107, 1135, 1173, 1200, 1231, 1241, 1265, 1297, 1304, 1329, 1338, 1364, 1393, 1454, 1476, 1482, 1490, 1533, 1562, 1634, 1655, 1690, 1741, 3054, 3063, 3116, 3122, 3142, 3155, 3168, 3177, 3187, 3196, 3207, 3238, 3623
Zero-point energy: 136.6 kcal/mol
Entropy at 298.15 K (vibrations below 60 cm^-1 counted as 60): 467.5 J/(mol K)
Rotational constants (GHz): 1.423, 0.416, 0.390

**C=CCCC(=O)NCCCO, C8H15NO2**

Harmonic vibrations (cm^-1): 26, 44, 74, 107, 135, 170, 180, 192, 251, 262, 328, 382, 449, 468, 531, 561, 564, 630, 650, 726, 791, 810, 852, 903, 930, 945, 985, 1014, 1024, 1033, 1054, 1101, 1119, 1128, 1139, 1185, 1224, 1243, 1268, 1306, 1328, 1330, 1354, 1387, 1396, 1416, 1422, 1457, 1458, 1477, 1481, 1491, 1492, 1513, 1566, 1694, 1721, 3009, 3028, 3029, 3042, 3070, 3075, 3083, 3092, 3095, 3127, 3148, 3158, 3240, 3658, 3694
Zero-point energy: 143.4 kcal/mol
Entropy at 298.15 K (vibrations below 60 cm^-1 counted as 60): 460.2 J/(mol K)
Rotational constants (GHz): 2.589, 0.444, 0.422

**C=CCCC(=O)NCCF, C7H12FNO**

Harmonic vibrations (cm^-1): 22, 42, 63, 73, 112, 137, 228, 257, 330, 358, 426, 427, 479, 522, 633, 656, 712, 824, 864, 911, 929, 944, 971, 990, 1020, 1039, 1087, 1099, 1137, 1154, 1211, 1247, 1268, 1281, 1311, 1323, 1356, 1384, 1404, 1427, 1456, 1466, 1482, 1495, 1513, 1555, 1693, 1746, 3045, 3050, 3067, 3076, 3099, 3110, 3129, 3136, 3140, 3146, 3236, 3656
Zero-point energy: 117.2 kcal/mol
Entropy at 298.15 K (vibrations below 60 cm^-1 counted as 60): 443.7 J/(mol K)
Rotational constants (GHz): 1.718, 0.917, 0.723

**C=CCCC(=O)NCCl, C6H10ClNO**

Harmonic vibrations (cm^-1): 42, 54, 78, 96, 130, 232, 254, 346, 372, 428, 515, 557, 580, 650, 683, 698, 781, 861, 926, 937, 956, 1014, 1036, 1060, 1140, 1169, 1219, 1238, 1281, 1296, 1315, 1339, 1368, 1420, 1459, 1466, 1484, 1494, 1510, 1693, 1773, 3036, 3051, 3082, 3102, 3130, 3141, 3173, 3199, 3235, 3600
Zero-point energy: 98.2 kcal/mol
Entropy at 298.15 K (vibrations below 60 cm^-1 counted as 60): 423.3 J/(mol K)
Rotational constants (GHz): 2.982, 0.579, 0.539